**Isomers of C6H13NO2, computed (isolated molecules, 298.15 K, machine-learned potential, ±0.018 eV)**

isomer: ΔH relative to the lowest isomer listed (eV)
NCCCCCC(=O)O: 0.000
COCCCCC(N)=O: 0.476
C/N=C(\CCOC)OC: 1.783
CC/N=C(\COC)OC: 1.820
CCCCCC[N+](=O)[O-]: 3.001
CCCCCCON=O: 3.097